## Calculated bond dissociation enthalpies (gas phase, 298.15 K, from a machine-learned potential, ±2 kJ/mol)

### CC(=O)C1CC(C(C)(C)C)C(=O)O1

bond: radicals formed, bond dissociation enthalpy (kJ/mol)
- C-C: [CH3] + CC(C)(C)C1CC([C]=O)OC1=O, 363.5
- C-C: C[C]=O + CC(C)(C)C1C[CH]OC1=O, 337.9
- C-C: CC(=O)C1C[CH]C(=O)O1 + C[C](C)C, 341.7
- C-C: C[C](C)C1CC(C(C)=O)OC1=O + [CH3], 363.5
- C-H: [CH2]C(=O)C1CC(C(C)(C)C)C(=O)O1 + [H], 400.8
- C-H: CC(=O)[C]1CC(C(C)(C)C)C(=O)O1 + [H], 355.4
- C-H: CC(=O)C1[CH]C(C(C)(C)C)C(=O)O1 + [H], 409.4
- C-H: CC(=O)C1C[C](C(C)(C)C)C(=O)O1 + [H], 382.5
- C-H: [CH2]C(C)(C)C1CC(C(C)=O)OC1=O + [H], 427.1

### CSC1CC(C)CCC1=O

- C-S: [CH3] + CC1CCC(=O)C([S])C1, 314.4
- C-S: C[S] + CC1C[CH]C(=O)CC1, 272.8
- C-C: CSC1C[CH]CCC1=O + [CH3], 375.8
- C-H: [CH2]SC1CC(C)CCC1=O + [H], 402.2
- C-H: CS[C]1CC(C)CCC1=O + [H], 350.2
- C-H: CSC1[CH]C(C)CCC1=O + [H], 409.3
- C-H: CSC1C[C](C)CCC1=O + [H], 408.8
- C-H: [CH2]C1CCC(=O)C(SC)C1 + [H], 426.9
- C-H: CSC1CC(C)[CH]CC1=O + [H], 413.8
- C-H: CSC1CC(C)C[CH]C1=O + [H], 382.9

### Clc1ccc(Cl)nc1

- C-Cl: [Cl] + Clc1cc[c]cn1, 404.8
- C-Cl: Clc1cc[c]nc1 + [Cl], 389.0
- C-H: Clc1[c]cc(Cl)nc1 + [H], 478.7
- C-H: Clc1c[c]c(Cl)nc1 + [H], 479.0
- C-H: Clc1[c]nc(Cl)cc1 + [H], 458.6

### ON=Cc1ccon1

- N-O: [OH] + [N]=Cc1ccon1, 267.1
- C-C: [CH]=NO + [c]1ccon1, 488.0
- O-H: [O]N=Cc1ccon1 + [H], 351.9
- C-H: ON=[C]c1ccon1 + [H], 450.8
- C-H: ON=Cc1[c]con1 + [H], 512.5
- C-H: ON=Cc1c[c]on1 + [H], 498.4